Calculated positions (Å) and forces (kcal/mol/Å, ±0.2), distorted molecules. Atoms in the order of the SMILES, hydrogens last

# CC(=O)C[C@H](Cl)CC[C@H]1CO1

Energy above the relaxed shape: 215.9 kcal/mol

atom x y z Fx Fy Fz
C1 -2.663 0.311 1.107 59.7 -51.2 -95.8
C2 -1.772 -0.418 -0.252 -45.9 -105.7 545.3
O3 -1.559 -0.083 -1.223 58.7 133.0 -417.9
C4 -0.778 -1.398 0.717 -127.0 -123.7 -308.7
C5 0.250 -1.733 -0.448 28.3 -51.3 -30.4
Cl6 0.744 -3.537 -0.016 8.4 19.1 -5.4
C7 1.610 -0.896 -0.582 37.1 -273.8 109.9
C8 1.588 0.304 -1.097 -73.0 287.1 -73.4
C9 1.357 1.494 -0.011 214.5 -50.8 -24.5
C10 0.414 2.590 0.031 -10.8 59.6 -54.1
O11 0.330 1.394 0.714 -119.8 -36.7 125.3
H12 -3.086 -0.522 1.429 -67.8 -76.5 31.1
H13 -3.166 0.895 0.490 -61.4 86.5 -24.9
H14 -1.882 0.426 1.749 47.0 43.8 29.6
H15 -1.331 -2.368 0.741 11.4 24.7 31.3
H16 -0.200 -1.026 1.315 114.2 98.3 177.4
H17 -0.110 -1.981 -1.539 1.2 23.3 54.4
H18 2.380 -1.667 -1.017 -37.7 31.8 -8.8
H19 2.105 -1.065 0.431 -17.0 27.2 -9.5
H20 0.620 0.619 -1.666 36.2 -32.2 2.2
H21 2.390 0.743 -1.677 10.3 -17.6 -6.1
H22 2.501 1.537 0.755 -68.4 7.8 -51.7
H23 -0.358 2.480 -0.821 29.5 33.1 30.1
H24 0.740 3.602 0.565 -27.8 -55.8 -25.3

# CN(C)[C@H]1C=C(C=O)C1

Energy above the relaxed shape: 242.1 kcal/mol

atom x y z Fx Fy Fz
C1 -1.973 -0.493 -0.671 -418.1 -393.1 -452.6
N2 -1.306 0.251 -0.183 313.8 399.4 333.7
C3 -1.994 0.785 0.949 123.4 -6.0 176.7
C4 -0.154 -0.233 0.386 112.1 -118.4 -59.4
C5 0.821 -1.033 -0.920 90.2 235.1 228.3
C6 1.922 -0.083 -0.365 -54.7 -64.4 -27.2
C7 3.430 0.077 -0.759 8.9 86.6 27.8
O8 4.268 0.936 -0.282 -77.0 -76.6 -23.0
C9 1.040 0.529 0.899 15.7 -103.3 -133.1
H10 -2.459 -1.411 -0.352 9.3 -10.2 35.1
H11 -1.463 -0.932 -1.772 -28.9 23.0 54.6
H12 -3.108 0.083 -1.146 66.4 -31.7 22.5
H13 -1.219 1.392 1.663 -32.8 -6.9 -52.1
H14 -2.753 1.386 0.756 -84.2 51.8 -22.9
H15 -2.103 0.079 1.973 -18.9 11.5 -74.6
H16 -0.147 -1.208 0.855 -35.0 -4.4 27.1
H17 0.814 -1.515 -1.727 -7.1 -97.9 -144.5
H18 3.701 -0.362 -1.719 -0.7 -16.0 1.5
H19 1.690 0.213 1.587 24.8 -19.8 91.3
H20 0.933 1.463 0.694 -7.0 141.1 -9.4